Proton affinities, computed (isolated molecules, 298.15 K, machine-learned potential, ±2 kJ/mol):

CN(C)C1COC(S(C)(=O)=O)C1:

ion formed: atom | proton affinity (kJ/mol)
C[NH+](C)C1COC(S(C)(=O)=O)C1: N | 984
CN(C)C1COC(S(C)(=O)=[OH+])C1: O | 836
CN(C)C1C[OH+]C(S(C)(=O)=O)C1: O | 817

CC(=O)CCC(N)C#N:

CC(=O)CCC([NH3+])C#N: N | 912
CC(=O)CCC(N)C#[NH+]: N | 809

CSC(C)CCS:

C[SH+]C(C)CCS: S | 865

N#Cc1ccnc([N+](=O)[O-])n1:

N#Cc1cc[nH+]c([N+](=O)[O-])n1: N | 798
N#Cc1ccnc([N+](=O)[O-])[nH+]1: N | 789
[NH+]#Cc1ccnc([N+](=O)[O-])n1: N | 729

N#Cc1ccc(-c2cncs2)cc1:

N#Cc1ccc(-c2c[nH+]cs2)cc1: N | 897
[NH+]#Cc1ccc(-c2cncs2)cc1: N | 819

CN(C)c1cccs1 (2-dimethylaminothiophene):

C[NH+](C)c1cccs1: N | 918